Calculated forces (±0.009 eV/Å), one bond to hydrogen stretched or pressed. Atoms in the order of the SMILES, hydrogens last

| molecule | bond | relaxed length (Å) | length (Å) | force on H, away from its neighbour (eV/Å) | energy above the relaxed shape (eV) |
| --- | --- | --- | --- | --- | --- |
| CC#CC[C@H]([SiH3])OC(C)=O | Si6–H18 | 1.474 | 1.356 | 2.850 | 0.153 |
| C/C(=N/O)N(C)C | C1–H9 | 1.089 | 1.198 | -2.629 | 0.159 |
| CSCC(=O)N(C)Cc1ccccc1 | C1–H17 | 1.087 | 0.955 | 6.517 | 0.375 |
| Br[C@H]1CC[C@@H]1[C@H]1CO1 | C2–H9 | 1.086 | 0.956 | 6.477 | 0.370 |